## Calculated reaction enthalpies from bond strengths (gas phase, 298.15 K, bond dissociation enthalpies in kJ/mol, machine-learned potential, ±2 kJ/mol)

C#CC1CCC(OC(C)=O)C1 + ClCl -> C#CC1CCC(Cl)(OC(C)=O)C1 + Cl
Broken: C-H in C#CC1CCC(OC(C)=O)C1 413, Cl-Cl in ClCl 242
Formed: C-Cl in C#CC1CCC(Cl)(OC(C)=O)C1 346, H-Cl in Cl 431
ΔH = 655 - 777 = -122 kJ/mol

C=CC1CCC(O)C1 + [H][H] -> O + C=CC1CCCC1
Broken: O-C in C=CC1CCC(O)C1 389, H-H in [H][H] 435
Formed: O-H in O 496, C-H in C=CC1CCCC1 402
ΔH = 824 - 898 = -74 kJ/mol

C=CC1CCC(c2ccccc2)C1 + O -> C=CC1CCC(O)C1 + c1ccccc1
Broken: C-C in C=CC1CCC(c2ccccc2)C1 414, O-H in O 496
Formed: C-O in C=CC1CCC(O)C1 389, C-H in c1ccccc1 471
ΔH = 910 - 860 = 50 kJ/mol